Bond dissociation enthalpy by substituent, computed (isolated molecules, 298.15 K, from a machine-learned potential, ±0.4 kcal/mol):

substituent,molecule,product,bond dissociation enthalpy (kcal/mol)
2-hydroxyethyl,CC(F)CCCO,C[C](F)CCCO + [H],98.3
acetamido,CC(=O)NCC(C)F,C[C](F)CNC(C)=O + [H],99.1
isopropyl,CC(C)CC(C)F,C[C](F)CC(C)C + [H],97.7
propargyl,C#CCCC(C)F,C#CCC[C](C)F + [H],98.8
tert-butyl,CC(F)CC(C)(C)C,C[C](F)CC(C)(C)C + [H],97.1
chloro,CC(F)CCl,C[C](F)CCl + [H],96.4
nitro,CC(F)C[N+](=O)[O-],C[C](F)C[N+](=O)[O-] + [H],97.6
H,CC(C)F,C[C](C)F + [H],98.0
amino,CC(F)CN,C[C](F)CN + [H],98.9
hydroxymethyl,CC(F)CCO,C[C](F)CCO + [H],98.6
methylsulfonyl,CC(F)CS(C)(=O)=O,C[C](F)CS(C)(=O)=O + [H],96.8
ethynyl,C#CCC(C)F,C#CC[C](C)F + [H],99.2
cyclopropyl,CC(F)CC1CC1,C[C](F)CC1CC1 + [H],98.5
benzyl,CC(F)CCc1ccccc1,C[C](F)CCc1ccccc1 + [H],98.9
carboxy,CC(F)CC(=O)O,C[C](F)CC(=O)O + [H],99.4